Calculated isomers (isolated molecules, 298.15 K, machine-learned potential, ±1.3 kJ/mol)

C15H20O

isomer: relative enthalpy (kJ/mol)
- C=C[C@H](OC/C=C/C(C)C)c1ccccc1: 0
- C=C[C@H](OC/C=C\C(C)C)c1ccccc1: 4

C13H19FN4O4S2

- CC(=O)[C@H]1[C@H]2[C@H](CS[C@@H](S(=O)(=O)Nc3n[nH]cc3N)[C@@H]2O)C[C@H]1F: 0
- CC(=O)[C@H]1[C@H]2[C@@H](CS[C@H](S(=O)(=O)Nc3n[nH]cc3N)[C@H]2O)C[C@H]1F: 10
- CC(=O)[C@H]1[C@H]2[C@H](CS[C@@H](S(=O)(=O)Nc3n[nH]cc3N)[C@H]2O)C[C@H]1F: 13
- CC(=O)[C@H]1[C@H]2[C@H](CS[C@H](S(=O)(=O)Nc3n[nH]cc3N)[C@H]2O)C[C@H]1F: 19